**Calculated conformers of OCC/C=C/[C@H]1C[C@@H]1OC(F)(F)F (isolated molecules, atoms numbered as in the SMILES, hydrogens last, ±0.1 kcal/mol)**

| conformer | shape | relative energy (kcal/mol) |
| --- | --- | --- |
| 1 | H14-O1-C2-C3 -49°; O1-C2-C3-C4 65°; C2-C3-C4-C5 -106°; C4-C5-C6-C7 -101°; C7-C8-O9-C10 -152° | 0.00 |
| 2 | H14-O1-C2-C3 177°; O1-C2-C3-C4 -63°; C2-C3-C4-C5 -122°; C4-C5-C6-C7 17°; C7-C8-O9-C10 -155° | 0.19 |
| 3 | H14-O1-C2-C3 -178°; O1-C2-C3-C4 -177°; C2-C3-C4-C5 -117°; C4-C5-C6-C7 -102°; C7-C8-O9-C10 -154° | 1.13 |
| 4 | H14-O1-C2-C3 179°; O1-C2-C3-C4 63°; C2-C3-C4-C5 -123°; C4-C5-C6-C7 -102°; C7-C8-O9-C10 -154° | 1.14 |
| 5 | H14-O1-C2-C3 66°; O1-C2-C3-C4 174°; C2-C3-C4-C5 113°; C4-C5-C6-C7 -104°; C7-C8-O9-C10 -154° | 1.25 |